Geometry, computed (gas phase, Å, at the energy minimum)

30
C14H13NO2
H 4.3295 -2.6448 -3.6614
H -3.5823 -0.2393 3.6066
C 1.7007 -0.7128 -1.4844
C 0.0109 1.0611 -0.9686
C -2.8471 1.7579 3.3176
O 2.1926 -0.5423 -0.3919
H 1.2509 0.9389 -2.7243
C 0.6991 0.2689 -2.0600
H 2.1822 -1.5600 -3.3843
C -2.3267 -0.0894 1.8707
C -2.0677 2.6063 2.5317
H 5.0971 -3.5494 -2.2456
H 3.1810 -3.0127 -0.8433
C -1.5439 0.7520 1.0777
H -0.0229 -0.2696 -2.6727
C -2.9771 0.4058 2.9873
C 2.0384 -1.9013 -2.3563
C 4.2686 -2.9746 -2.6322
H -0.8130 2.7611 0.8137
H 1.1332 -2.5191 -2.3632
H 0.7522 1.5370 -0.3257
H -2.4087 -1.1300 1.5941
O -1.0147 -1.0070 -0.3966
N -4.0628 2.7022 5.4040
C -1.4184 2.0994 1.4151
H -1.9736 3.6482 2.7995
H -0.6113 1.8540 -1.3896
C -0.8610 0.1647 -0.1173
C -3.5193 2.2789 4.4732
C 3.2141 -2.6842 -1.8738

Structure: C=CCC(=O)CCC(=O)c1ccc(C#N)cc1

26
C11H12O3
C -0.3902 -0.1572 1.1365
C -0.5991 -0.7907 3.6275
C 1.2425 0.2434 -1.3703
H 2.6507 -0.9379 -2.4110
H -0.2226 -0.8622 -5.3963
H -0.3753 -1.8408 3.5741
H -1.3591 2.1826 4.8094
C -0.6300 0.0613 2.5647
O -0.0969 -1.2664 0.7301
H -0.3223 -2.0498 -3.9827
H -0.8503 -0.1904 -1.5463
C 0.1172 -1.1604 -4.4151
H -0.4010 1.4694 -1.8911
H 1.1103 -1.7489 -2.0595
H -0.9823 -0.3348 5.7957
C -0.2161 0.6305 -1.2161
O 2.1045 0.7733 -0.7048
C 1.5683 -0.8178 -2.4020
C -0.9123 -0.0076 4.7741
H 1.4748 0.4167 -4.2288
C -0.5267 1.0298 0.2120
H 0.1554 1.8094 0.5529
C -1.1090 1.2591 4.3212
O -0.9437 1.3242 2.9807
C 1.0498 -0.4669 -3.7645
H -1.5367 1.4317 0.3095

Structure: C=CCC(=O)CCC(=O)c1ccco1

21
C7H11NO2
H -1.1856 0.5436 -1.8185
H -0.4931 -0.0751 2.6500
H 0.8340 -0.1238 -2.9404
H -0.5970 -0.8404 -0.9340
H 1.2570 1.3358 -2.0278
H -1.8204 1.7329 1.4938
O 2.2160 -1.7030 -1.5356
H -2.6824 -1.7240 1.2748
C -1.2892 -0.2926 1.9478
C -0.4167 1.0236 0.0729
H 3.4229 -0.4023 0.2043
C 0.9590 0.2916 -1.9439
C -0.3612 0.1961 -1.1887
H -2.4880 0.5157 0.3767
C -1.8872 -1.4819 1.9676
C 2.0432 -0.5278 -1.2693
C -1.6185 0.7995 0.9696
H 2.4545 1.0192 -0.0015
O 0.4562 1.8087 0.3817
N 2.7971 0.1443 -0.3603
H -1.6005 -2.2401 2.6811

Structure: C=CCC(=O)CCC(N)=O

19
C7H10O2
C -1.4274 -1.1329 -1.7213
H -3.1587 -2.1051 -1.0120
C -1.2005 -0.2446 -0.5434
H -2.5657 -2.6191 -2.6839
H -0.2903 1.1440 1.4955
C 2.1436 1.9816 0.6116
H -0.7108 -1.0513 -2.5279
H 0.1935 -0.4331 2.0999
C 0.4255 0.3342 1.3572
C -2.4365 -1.9965 -1.8110
O 1.3231 2.4806 -0.1210
O 1.1276 -0.7925 -0.6208
H 2.5648 0.0363 1.3065
C 1.8467 0.8280 1.5278
C 0.2128 -0.2912 -0.0075
H 2.0433 1.1541 2.5521
H 3.1756 2.3700 0.6418
H -1.8998 -0.4686 0.2653
H -1.3668 0.8061 -0.8090

Structure: C=CCC(=O)CCC=O